## Computed conformers of COC(CCF)(OC)c1ccccc1 (isolated molecules, atoms numbered as in the SMILES, hydrogens last, ±0.1 kcal/mol)

| conformer | shape | ΔE (kcal/mol) |
| --- | --- | --- |
| 1 | C1-O2-C3-C4 -57°; O2-C3-C4-C5 -56°; C3-C4-C5-F6 178°; O2-C3-O7-C8 58°; O2-C3-C9-C10 -169° | 0.00 |
| 2 | C1-O2-C3-C4 173°; O2-C3-C4-C5 77°; C3-C4-C5-F6 -65°; O2-C3-O7-C8 60°; O2-C3-C9-C10 149° | 2.46 |
| 3 | C1-O2-C3-C4 -60°; O2-C3-C4-C5 99°; C3-C4-C5-F6 -73°; O2-C3-O7-C8 56°; O2-C3-C9-C10 -164° | 3.46 |
| 4 | C1-O2-C3-C4 -53°; O2-C3-C4-C5 -56°; C3-C4-C5-F6 176°; O2-C3-O7-C8 -61°; O2-C3-C9-C10 -169° | 3.93 |